# Torsional profiles of CC(=O)O[C@@H]1NC(=O)NC1=O, calculated (gas phase, the rest relaxed at each angle, atoms numbered as in the SMILES, hydrogens last, machine-learned potential, ±0.4 kJ/mol)

C2-O4-C5-N6 angle (degrees): energy (kJ/mol)
-120: 7.8
-60: 1.4
0: 33.8
60: 8.6
120: 33.1
180: 21.7